## Computed geometry (gas phase, Å, at the energy minimum)

### C[C@@H](C/C=C/[C@H]1C[C@@H]2CC[C@@H](CCO)[C@H]2CN1)N(N)c1nnon1, C16H28N6O2

52
C[C@@H](C/C=C/[C@H]1C[C@@H]2CC[C@@H](CCO)[C@H]2CN1)N(N)c1nnon1 C16H28N6O2
H -0.9414 5.2585 0.7417
H 0.8577 3.0531 -0.6825
C -0.2329 3.0012 -0.7179
H -1.3218 -2.4301 0.7975
H 1.5099 -0.4848 3.2854
H -0.5601 3.8870 -1.2697
H -0.0556 1.5327 -2.3425
H 2.3020 -3.8867 -2.1065
C -2.0407 -0.3654 -1.7625
N -1.4584 0.0535 4.0034
N -0.4713 0.5472 3.3938
H 1.3530 -3.6778 0.0142
H 0.7137 -2.9103 -3.5302
N -0.1864 2.0400 1.5351
C -0.6434 1.7590 -1.4594
H -2.2182 1.1629 -0.2214
H -2.9889 -1.0971 -0.1109
C 2.0224 -1.6821 0.4172
H -1.8290 2.9570 0.7228
H 2.0680 -2.7420 2.2880
H 1.5875 1.1743 1.7643
C 1.3643 -2.7145 -0.5025
C -0.4460 4.4756 1.3136
H -0.5271 -3.2156 -1.3829
H -3.0058 -0.2106 -2.2519
H 0.7295 -0.4915 -1.7061
H 0.6262 4.6655 1.3010
H -0.8027 4.5301 2.3423
N -2.2917 1.4249 2.4481
C -0.7515 3.1128 0.7081
H 0.5555 -1.8863 1.9916
H 1.3697 2.5000 2.6974
H -1.5272 -1.7616 -3.2921
H -0.6193 -0.8305 0.4909
C -1.0518 -1.7217 0.0126
C -1.6313 0.9359 -1.1082
H 3.1090 -1.7632 0.3453
H 1.8187 -1.5433 -3.6178
C -1.0536 -0.9108 -2.7973
N -2.2642 -1.4074 -0.7465
O 2.1370 -0.6920 2.5867
C 1.6381 -1.8246 1.8759
H -0.8507 -0.1580 -3.5619
C -0.9795 1.3970 2.4185
N 1.1994 2.1135 1.7742
H 1.7678 -0.6700 0.0915
O -2.6041 0.5500 3.4673
C 1.2384 -2.1611 -2.9329
C 2.1203 -2.8420 -1.8582
C -0.0529 -2.3226 -0.9582
C 0.2246 -1.3693 -2.1183
H 3.0949 -2.3587 -1.7902

Rotational constants (GHz): 0.323, 0.196, 0.170

### C#Cc1cc(C)[nH]n1, C6H6N2

14
C#Cc1cc(C)[nH]n1 C6H6N2
C 0.4341 0.1164 -2.4166
H -0.3979 -0.2080 -3.0407
C -0.5698 0.6831 3.6943
H -0.7096 1.0020 4.6968
N -0.2987 -1.3808 0.8519
N -0.0661 -1.3618 -0.4701
H -0.0671 -2.2317 -0.9696
C 0.0599 0.7327 0.0972
H 0.5890 1.1779 -2.5875
C -0.4140 0.3030 2.5604
H 0.1784 1.8008 0.0920
C 0.1558 -0.1232 -0.9742
H 1.3291 -0.4130 -2.7411
C -0.2231 -0.0974 1.2074

Rotational constants (GHz): 7.158, 1.281, 1.094

### NS(=O)(=O)c1onc(F)c1C(=O)Nc1ccc2c[nH]cc2c1, C12H9FN4O4S

31
NS(=O)(=O)c1onc(F)c1C(=O)Nc1ccc2c[nH]cc2c1 C12H9FN4O4S
C 4.1126 -0.7962 0.0850
C -3.7300 0.2862 -0.5138
C 0.7192 -1.1445 -2.2606
C 1.5968 -0.3503 -0.1169
C 2.8722 -0.8152 -0.5352
H -2.7100 0.8666 4.1403
N -0.7771 -0.1142 -0.7040
O -2.1872 3.4905 2.1422
S -3.0346 2.4835 2.6689
O -4.7531 1.4660 0.9149
C -1.2662 0.4376 0.4273
H -1.4354 -0.2770 -1.4469
H -0.1462 -1.2534 -2.9029
N 4.9957 -1.3803 -0.7763
C 1.9345 -1.5949 -2.6799
O -4.2620 2.7649 3.3214
H 5.9729 -1.5000 -0.5837
C 0.5480 -0.5234 -0.9793
N -2.1576 1.5376 3.6274
H 2.0408 -2.0592 -3.6502
N -4.9264 0.7001 -0.2316
C -2.7216 0.7225 0.3858
H -1.3478 1.1585 3.1382
C 3.0503 -1.4405 -1.8173
F -3.5383 -0.4812 -1.5702
C -3.4613 1.4691 1.2599
O -0.5992 0.6869 1.4241
H 4.9409 -2.2594 -2.7185
H 4.4248 -0.4231 1.0430
C 4.3901 -1.7795 -1.9306
H 1.4552 0.1221 0.8397

Rotational constants (GHz): 0.570, 0.126, 0.106

### C/[N+]([O-])=C/CO, C3H7NO2

13
C/[N+]([O-])=C/CO C3H7NO2
H 0.0477 2.1143 0.4034
C -0.5520 -1.6065 1.0788
H 1.6340 1.2198 -1.0059
H -0.3868 -0.8645 -1.3914
O -0.0799 2.2883 -0.5407
H 0.2322 -2.0777 1.6618
H -1.3818 -1.3504 1.7290
C 0.5530 1.2068 -1.1866
H -0.8775 -2.2514 0.2691
N -0.0088 -0.3576 0.5443
C 0.0106 -0.1095 -0.7331
H 0.3843 1.3216 -2.2542
O 0.4249 0.4669 1.4256

Rotational constants (GHz): 7.910, 2.508, 2.088

### CSCC(=O)O/N=C/c1ccc(F)cc1, C10H10FNO2S

25
CSCC(=O)O/N=C/c1ccc(F)cc1 C10H10FNO2S
H -1.3968 0.8401 4.4890
H 1.6286 1.9856 -3.9175
C -2.4379 -0.9628 4.0025
H 0.4330 0.6655 -4.0192
H 3.8167 0.9376 -1.9452
C -1.0448 -0.4983 0.0490
C 3.9923 0.6921 -2.9890
S 2.5981 -0.2070 -3.6898
C 1.0054 1.2443 -2.0301
C -1.5182 -0.6366 1.4247
H -3.4162 -2.7354 3.3257
H 4.1855 1.6001 -3.5559
H -0.5586 1.1378 2.1534
F -2.8863 -1.1142 5.2564
H 4.8507 0.0294 -3.0684
C -1.6401 0.1337 3.7098
O 0.0317 0.3683 -1.6444
H -1.3729 -1.2193 -0.6957
C -2.7911 -1.8995 3.0511
H -2.5888 -2.4455 0.9907
N -0.2528 0.4535 -0.2638
O 1.5621 2.0221 -1.3127
C -2.3239 -1.7257 1.7535
C 1.3042 1.0405 -3.4888
C -1.1799 0.2937 2.4143

Rotational constants (GHz): 1.791, 0.161, 0.157

### CC(C)c1cccc(S(N)(=O)=O)c1, C9H13NO2S

26
CC(C)c1cccc(S(N)(=O)=O)c1 C9H13NO2S
H -2.6210 -1.9701 2.2236
H -1.7723 -2.0533 -1.4301
H -0.2566 3.4383 -2.2203
C 1.1078 1.1450 -0.1990
H 3.2283 1.1515 -0.5227
O 2.2377 3.4665 -0.2110
C 2.4548 -0.8239 -0.1221
H 1.3964 3.4961 -2.5367
C -2.1954 -1.7232 -0.4822
C 2.3588 0.5475 -0.3106
H -0.8344 -2.8254 0.7427
H -2.5593 -0.7034 -0.6125
S 0.9564 2.8824 -0.4473
C 1.3185 -1.5713 0.1757
C 0.0662 -0.9714 0.2979
C -1.1589 -1.7872 0.6382
H -2.1173 -0.3112 1.9059
C -0.0280 0.4074 0.1060
C -1.7680 -1.3424 1.9665
H 3.4159 -1.3116 -0.2006
H -1.0393 -1.4026 2.7737
H -3.0512 -2.3554 -0.2467
O -0.2174 3.3187 0.2390
H 1.4066 -2.6399 0.3242
N 0.6469 3.0190 -2.0579
H -0.9750 0.9198 0.2063

Rotational constants (GHz): 1.238, 0.450, 0.382